**Bonds broken and formed, calculated (isolated molecules, 298.15 K, bond dissociation enthalpies in kJ/mol, ±2 kJ/mol)**

CC(N)CC1CC1 + BrBr (bromine) → CBr (bromomethane) + NC(Br)CC1CC1; broken C-C in CC(N)CC1CC1 348, Br-Br in BrBr (bromine) 192; formed C-Br in CBr (bromomethane) 294, C-Br in NC(Br)CC1CC1 289; ΔH 540 - 583 = -43 kJ/mol

N=CN + ClCl (chlorine) → N=CCl + NCl; broken C-N in N=CN 411, Cl-Cl in ClCl (chlorine) 242; formed C-Cl in N=CCl 361, N-Cl in NCl 256; ΔH 653 - 617 = 36 kJ/mol

CCN=CCN(C)C + C (methane) → CCN(C)C + C=NCC; broken C-C in CCN=CCN(C)C 341, C-H in C (methane) 438; formed C-C in CCN(C)C 340, C-H in C=NCC 405; ΔH 779 - 745 = 34 kJ/mol